Bond dissociation enthalpy by substituent, calculated (gas phase, 298.15 K, machine-learned potential, ±3 kJ/mol):

substituent: molecule, product, bond dissociation enthalpy (kJ/mol)
isopropyl: CC(C)C(N)C(=O)NCCc1ccccc1, CC(C)C(N)[C]=O + [NH]CCc1ccccc1, 414
H: NCC(=O)NCCc1ccccc1, NC[C]=O + [NH]CCc1ccccc1, 414
methyl: CC(N)C(=O)NCCc1ccccc1, CC(N)[C]=O + [NH]CCc1ccccc1, 416
fluoro: NC(F)C(=O)NCCc1ccccc1, NC(F)[C]=O + [NH]CCc1ccccc1, 419
dimethylphosphino: CP(C)C(N)C(=O)NCCc1ccccc1, CP(C)C(N)[C]=O + [NH]CCc1ccccc1, 423
hydroxymethyl: NC(CO)C(=O)NCCc1ccccc1, NC([C]=O)CO + [NH]CCc1ccccc1, 424
amino: NC(N)C(=O)NCCc1ccccc1, NC(N)[C]=O + [NH]CCc1ccccc1, 425
methoxycarbonyl: COC(=O)C(N)C(=O)NCCc1ccccc1, COC(=O)C(N)[C]=O + [NH]CCc1ccccc1, 427
acetoxy: CC(=O)OC(N)C(=O)NCCc1ccccc1, CC(=O)OC(N)[C]=O + [NH]CCc1ccccc1, 435
nitro: NC(C(=O)NCCc1ccccc1)[N+](=O)[O-], NC([C]=O)[N+](=O)[O-] + [NH]CCc1ccccc1, 435
carboxy: NC(C(=O)O)C(=O)NCCc1ccccc1, NC([C]=O)C(=O)O + [NH]CCc1ccccc1, 441
carbamoyl: NC(=O)C(N)C(=O)NCCc1ccccc1, NC(=O)C(N)[C]=O + [NH]CCc1ccccc1, 446